## Geometry and vibrations of COC(=O)c1cccc(NCC(C)(C)C)c1, C13H19NO2 (computed, isolated molecules, Å, at the energy minimum)

Harmonic vibrations (cm^-1): 30, 31, 52, 70, 105, 134, 156, 162, 203, 210, 216, 243, 252, 264, 272, 333, 341, 355, 386, 413, 432, 438, 459, 499, 551, 572, 624, 688, 696, 766, 773, 815, 822, 896, 911, 919, 942, 949, 956, 961, 964, 989, 1010, 1031, 1051, 1080, 1113, 1138, 1150, 1186, 1190, 1223, 1226, 1250, 1272, 1296, 1316, 1329, 1343, 1362, 1386, 1405, 1406, 1433, 1452, 1479, 1486, 1490, 1492, 1496, 1506, 1508, 1515, 1520, 1526, 1528, 1547, 1635, 1662, 1776, 2956, 3024, 3026, 3032, 3045, 3065, 3097, 3101, 3103, 3105, 3109, 3119, 3146, 3178, 3186, 3188, 3212, 3230, 3605
Zero-point energy: 790.7 kJ/mol
Entropy at 298.15 K (vibrations below 60 cm^-1 counted as 60): 547.0 J/(mol K)
Rotational constants (GHz): 1.367, 0.198, 0.180

35
C13H19NO2
C 2.4805 -0.8990 -2.7345
H -2.5798 5.2919 2.9418
H 2.7961 -1.0981 -3.7595
H 0.4739 -2.0297 -4.2643
H 1.8708 -1.7770 -0.2331
C 1.9400 -3.3095 -2.4025
H 0.2591 -2.4149 -0.5613
H -4.0608 4.3324 2.8065
C -2.0040 2.9078 2.0203
H 2.2539 -3.5353 -3.4219
C 0.0071 0.0629 0.6125
H 3.3539 -0.9890 -2.0872
C -0.8813 0.9433 3.1370
C 0.3124 -0.6598 1.7712
H -0.2035 -0.7446 -3.2850
O -2.3486 3.2554 3.2709
H -3.3221 4.5978 4.4109
H -0.1187 0.0273 -1.3876
C 0.9856 -1.6453 -0.8606
N 0.4671 -0.3116 -0.6425
H 0.8885 -1.5708 1.7099
H -1.2244 1.2878 4.0994
C 0.1886 -1.7623 -3.2464
C -0.1273 -0.2131 3.0146
H 0.1226 -0.7865 3.8963
H 1.1828 -4.0394 -2.1127
O -2.3220 3.5495 1.0485
H 2.8037 -3.4362 -1.7481
C -0.7588 1.2275 0.7371
C -1.1969 1.6596 1.9800
H -1.0128 1.8139 -0.1364
C -3.1297 4.4503 3.3545
H 2.1273 0.1294 -2.6775
H -0.6174 -2.4284 -2.9349
C 1.3943 -1.8862 -2.3155